## Conformers, computed (gas phase, atoms numbered as in the SMILES, hydrogens last, machine-learned potential, ±0.1 kcal/mol)

### Nc1ccc(CNC(=O)[C@@H](N)C=O)cc1

| conformer | shape | relative energy (kcal/mol) |
| --- | --- | --- |
| 1 | H16-N1-C2-C3 27°; C4-C5-C6-N7 -77°; C5-C6-N7-C8 91°; C6-N7-C8-O9 5°; N7-C8-C10-N11 -4°; hydrogen bond N7-H···N11 2.16 Å; hydrogen bond N11-H···O13 2.15 Å | 0.00 |
| 2 | H16-N1-C2-C3 156°; C4-C5-C6-N7 102°; C5-C6-N7-C8 91°; C6-N7-C8-O9 5°; N7-C8-C10-N11 -5°; hydrogen bond N7-H···N11 2.16 Å; hydrogen bond N11-H···O13 2.15 Å | 0.05 |
| 3 | H16-N1-C2-C3 156°; C4-C5-C6-N7 102°; C5-C6-N7-C8 166°; C6-N7-C8-O9 -1°; N7-C8-C10-N11 -7°; hydrogen bond N11-H···O13 2.16 Å | 0.70 |
| 4 | H16-N1-C2-C3 26°; C4-C5-C6-N7 101°; C5-C6-N7-C8 173°; C6-N7-C8-O9 0°; N7-C8-C10-N11 -6°; hydrogen bond N11-H···O13 2.16 Å | 0.74 |
| 5 | H16-N1-C2-C3 27°; C4-C5-C6-N7 100°; C5-C6-N7-C8 90°; C6-N7-C8-O9 5°; N7-C8-C10-N11 -168°; hydrogen bond N7-H···O13 2.16 Å; hydrogen bond N11-H···O9 2.09 Å | 2.67 |

### CS(=O)(=O)c1noc(C(=O)Nc2cc3ccccc3cn2)n1

| conformer | shape | relative energy (kcal/mol) |
| --- | --- | --- |
| 1 | C1-S2-C5-N6 1°; O7-C8-C9-O10 2°; C8-C9-N11-C12 -179°; C9-N11-C12-C13 0° | 0.00 |
| 2 | C1-S2-C5-N6 122°; O7-C8-C9-O10 -2°; C8-C9-N11-C12 -180°; C9-N11-C12-C13 1° | 1.02 |